**Heats of reaction (calculated, gas phase, 298.15 K, ±3 kJ/mol)**

reaction: type; heat of reaction (kJ/mol)
C=C(F)ON=C(CO)c1ncn[nH]1 + C (methane) = C=C(F)ON=CCO + Cc1ncn[nH]1: exchange of groups with methane; 39.2
C=C(F)ON=C(CO)c1ncn[nH]1 + [H][H] (hydrogen) = C=C(F)ONC(CO)c1ncn[nH]1: hydrogenation of the C=N bond; -58.3